**Reaction thermochemistry, calculated (gas phase, 298.15 K, ±0.5 kcal/mol)**

reaction: ΔH (kcal/mol), ΔG (kcal/mol)
C#CCOC(=O)CC=O + O -> C#CCOC(=O)CC(O)O: -11.2, 1.3
C#CCOC(=O)CC=O + CN -> C#CCOC(=O)CC=NC + O: -6.3, -4.7
C#CCOC(=O)CC=O + ClCl -> C#CC(Cl)OC(=O)CC=O + Cl: -25.9, -24.9
C#CCOC(=O)CC=O + C#N -> C#CCOC(=O)CC(O)C#N: -16.3, -4.2
C#CCOC(=O)CC=O + OO -> C#CCOC(=O)CC(=O)O + O: -88.1, -85.9
C#CCOC(=O)CC=O + [H][H] -> C=CCOC(=O)CC=O: -43.3, -34.4
C#CCOC(=O)CC=O + CO -> C#CCOC(=O)CC(O)OC: -16.0, -2.2
C#CCOC(=O)CC=O + C -> C#C + CCOC(=O)CC=O: 1.9, 1.8
CS(=O)C1C=C1 + Br -> CS(=O)C1CC1Br: -40.1, -28.7
CS(=O)C1C=C1 + O -> CS(=O)C1CC1O: -36.1, -23.2
CS(=O)C1C=C1 + [H][H] -> CS(=O)C1CC1: -55.0, -45.4
CS(=O)C1C=C1 + Cl -> CS(=O)C1CC1Cl: -38.2, -26.9
CS(=O)C1C=C1 + BrBr -> CS(=O)C1C(Br)C1Br: -47.1, -35.2
CS(=O)C1C=C1 + ClCl -> O=S(CCl)C1C=C1 + Cl: -25.6, -25.1
CS(=O)C1C=C1 + ClCl -> CS(=O)C1(Cl)C=C1 + Cl: -33.3, -32.5
N#CCOC=O + C -> C#N + CCOC=O: 1.5, 1.1
N#CCOC=O + C -> CC#N + COC=O: -3.7, -4.8
N#CCOC=O + O -> NC(=O)COC=O: -22.7, -11.7
N#CCOC=O + OO -> N#CCOC(=O)O + O: -81.0, -79.6
N#CCOC=O + ClCl -> N#CC(Cl)OC=O + Cl: -23.7, -23.1
N#CCOC=O + O -> N#CCO + O=CO: 1.6, 0.4